Bond dissociation enthalpies (calculated, isolated molecules, 298.15 K, some bonds left out, ±0.02 eV):

COC1CCN(C(=O)O)C(=O)C1:

bond,radicals formed,bond dissociation enthalpy (eV)
C-O,[CH3] + [O]C1CCN(C(=O)O)C(=O)C1,3.735
C-O,C[O] + O=C(O)N1CC[CH]CC1=O,3.709
C-N,COC1CC[N]C(=O)C1 + O=[C]O,4.530
C-O,COC1CCN([C]=O)C(=O)C1 + [OH],4.914
C-H,[CH2]OC1CCN(C(=O)O)C(=O)C1 + [H],4.179
C-H,CO[C]1CCN(C(=O)O)C(=O)C1 + [H],4.168
C-H,COC1[CH]CN(C(=O)O)C(=O)C1 + [H],4.349
C-H,COC1C[CH]N(C(=O)O)C(=O)C1 + [H],4.106
O-H,COC1CCN(C([O])=O)C(=O)C1 + [H],4.890
C-H,COC1[CH]C(=O)N(C(=O)O)CC1 + [H],4.110

COC1CCN(C(C)(C)C)C(=O)C1:

bond,radicals formed,bond dissociation enthalpy (eV)
C-O,[CH3] + CC(C)(C)N1CCC([O])CC1=O,3.669
C-O,C[O] + CC(C)(C)N1CC[CH]CC1=O,3.719
C-N,COC1CC[N]C(=O)C1 + C[C](C)C,3.717
C-C,COC1CCN([C](C)C)C(=O)C1 + [CH3],3.561
C-H,[CH2]OC1CCN(C(C)(C)C)C(=O)C1 + [H],4.163
C-H,CO[C]1CCN(C(C)(C)C)C(=O)C1 + [H],4.150
C-H,COC1[CH]CN(C(C)(C)C)C(=O)C1 + [H],4.372
C-H,COC1C[CH]N(C(C)(C)C)C(=O)C1 + [H],3.947
C-H,COC1[CH]C(=O)N(C(C)(C)C)CC1 + [H],4.126

COC1CCN(C(C)=O)C(=O)C1:

bond,radicals formed,bond dissociation enthalpy (eV)
C-O,[CH3] + CC(=O)N1CCC([O])CC1=O,3.702
C-O,C[O] + CC(=O)N1CC[CH]CC1=O,3.679
C-N,COC1CC[N]C(=O)C1 + C[C]=O,4.121
C-C,COC1CCN([C]=O)C(=O)C1 + [CH3],3.830
C-H,[CH2]OC1CCN(C(C)=O)C(=O)C1 + [H],4.158
C-H,CO[C]1CCN(C(C)=O)C(=O)C1 + [H],4.118
C-H,COC1[CH]CN(C(C)=O)C(=O)C1 + [H],4.341
C-H,COC1C[CH]N(C(C)=O)C(=O)C1 + [H],4.088
C-H,[CH2]C(=O)N1CCC(OC)CC1=O + [H],4.253
C-H,COC1[CH]C(=O)N(C(C)=O)CC1 + [H],4.087

COC1CCN(C(N)=O)C(=O)C1:

bond,radicals formed,bond dissociation enthalpy (eV)
C-O,[CH3] + NC(=O)N1CCC([O])CC1=O,3.712
C-O,C[O] + NC(=O)N1CC[CH]CC1=O,3.676
C-N,COC1CC[N]C(=O)C1 + N[C]=O,4.320
C-N,COC1CCN([C]=O)C(=O)C1 + [NH2],4.478
C-H,[CH2]OC1CCN(C(N)=O)C(=O)C1 + [H],4.171
C-H,CO[C]1CCN(C(N)=O)C(=O)C1 + [H],4.113
C-H,COC1[CH]CN(C(N)=O)C(=O)C1 + [H],4.346
C-H,COC1C[CH]N(C(N)=O)C(=O)C1 + [H],4.095
N-H,COC1CCN(C([NH])=O)C(=O)C1 + [H],4.959
C-H,COC1[CH]C(=O)N(C(N)=O)CC1 + [H],4.090